Distorted molecules, calculated positions (Å) and forces (eV/Å, ±0.009). Atoms in the order of the SMILES, hydrogens last

**O=[N+]([O-])N1CCCCC1**

Energy above the relaxed shape: 2.762 eV

O1: at (0.722, 2.616, 0.708); force (-2.558, 0.107, -0.877)
N2: at (-0.331, 2.125, 0.181); force (7.488, -2.739, -0.128)
O3: at (-1.449, 2.281, 0.451); force (-2.884, 1.404, 0.593)
N4: at (0.027, 1.004, -0.783); force (-7.328, 4.149, 0.420)
C5: at (1.264, 0.422, -0.692); force (1.561, 1.224, 3.174)
C6: at (1.326, -0.473, 0.472); force (-0.350, -3.794, 2.284)
C7: at (0.185, -1.617, 0.518); force (0.145, 3.372, -0.835)
C8: at (-1.233, -0.721, 0.464); force (2.312, -7.075, -5.526)
C9: at (-1.322, 0.118, -0.763); force (6.359, -1.170, 0.039)
H10: at (1.349, -0.017, -1.601); force (0.926, -1.851, -2.624)
H11: at (2.062, 1.169, -0.551); force (-0.528, 0.017, -0.526)
H12: at (1.283, -0.036, 1.476); force (-0.440, 0.908, -0.524)
H13: at (2.267, -0.974, 0.590); force (0.848, -0.369, -0.629)
H14: at (0.266, -2.291, -0.372); force (-0.302, 0.631, 0.621)
H15: at (0.282, -2.225, 1.427); force (-0.269, 0.378, -0.222)
H16: at (-1.824, -1.644, 0.276); force (-0.944, 1.069, 0.591)
H17: at (-1.434, -0.253, 1.278); force (-1.221, 2.730, 5.337)
H18: at (-2.169, 0.670, -0.849); force (-1.936, 1.707, -0.537)
H19: at (-1.024, -0.443, -1.626); force (-0.879, -0.698, -0.633)

Bond to hydrogen, length, relaxed length, force on H away from its neighbour:
C5–H10 1.013 1.090 3.234
C5–H11 1.102 1.083 -0.438
C6–H12 1.096 1.092 -0.101
C6–H13 1.073 1.090 0.847
C7–H14 1.119 1.095 -0.896
C7–H15 1.098 1.089 -0.417
C8–H16 1.112 1.091 -0.486
C8–H17 0.960 1.092 6.110
C9–H18 1.015 1.082 2.590
C9–H19 1.072 1.090 0.631

**C=C/C=C/C(=C)C**

Energy above the relaxed shape: 1.617 eV

C1: at (-2.074, -2.440, -1.217); force (5.060, 5.596, 2.648)
C2: at (-0.972, -1.592, -1.394); force (-3.063, -1.256, 1.290)
C3: at (-0.537, -0.632, -0.341); force (-4.643, -3.804, 0.616)
C4: at (0.469, 0.120, -0.537); force (4.418, 3.544, -0.510)
C5: at (1.064, 1.057, 0.464); force (-6.821, -4.923, 1.109)
C6: at (2.024, 1.767, 0.140); force (7.543, 6.167, -0.639)
C7: at (0.310, 1.089, 1.783); force (2.162, 1.475, 1.206)
H8: at (-2.660, -2.397, -0.375); force (-1.117, -0.105, 1.865)
H9: at (-2.300, -2.980, -1.968); force (-1.866, -3.979, -4.959)
H10: at (-0.562, -1.642, -2.394); force (0.656, 0.331, 0.234)
H11: at (-1.183, -0.670, 0.631); force (1.492, 0.153, -1.812)
H12: at (1.013, 0.169, -1.508); force (-0.595, -0.448, 0.648)
H13: at (2.588, 1.844, -0.830); force (-1.048, -0.615, 0.872)
H14: at (2.496, 2.494, 0.905); force (-0.887, -1.172, -1.167)
H15: at (0.349, 0.165, 2.364); force (-0.074, -0.058, -0.393)
H16: at (-0.697, 1.420, 1.676); force (-0.846, -0.057, -0.348)
H17: at (0.784, 1.878, 2.445); force (-0.371, -0.848, -0.661)

Bond to hydrogen, length, relaxed length, force on H away from its neighbour:
C1–H8 1.027 1.081 2.163
C1–H9 0.952 1.080 6.611
C2–H10 1.082 1.085 0.017
C3–H11 1.168 1.084 -2.339
C4–H12 1.114 1.086 -0.875
C6–H13 1.125 1.082 -1.320
C6–H14 1.156 1.080 -1.871
C7–H15 1.092 1.090 -0.163
C7–H16 1.065 1.091 0.817
C7–H17 1.134 1.086 -1.131

**CC#CCSCCOC**

Energy above the relaxed shape: 3.501 eV

C1: at (-1.658, -1.127, 3.464); force (-5.725, -4.924, -6.754)
C2: at (-1.654, -0.868, 2.014); force (-0.796, 0.620, -4.644)
C3: at (-1.803, -0.684, 0.776); force (0.493, -1.029, 8.624)
C4: at (-1.816, -0.313, -0.516); force (4.339, 0.036, -4.927)
S5: at (-1.326, 1.342, -1.113); force (-0.049, 0.784, 0.837)
C6: at (0.309, 1.657, -0.274); force (-2.733, -7.807, 1.250)
C7: at (1.369, 1.100, -1.066); force (3.483, 2.023, -1.646)
O8: at (1.294, -0.310, -1.166); force (2.267, 1.587, -2.532)
C9: at (2.426, -0.652, -2.153); force (-1.742, -0.827, 3.416)
H10: at (-1.442, -2.109, 3.559); force (1.711, -2.916, 0.978)
H11: at (-2.655, -1.106, 3.741); force (-2.003, 0.617, 0.926)
H12: at (-1.158, -0.469, 3.826); force (6.159, 7.128, 5.224)
H13: at (-2.606, -0.549, -1.104); force (-3.207, -0.342, -1.156)
H14: at (-1.060, -0.930, -1.127); force (-0.538, 0.414, 1.243)
H15: at (0.286, 1.056, 0.693); force (-0.260, 1.361, -0.727)
H16: at (0.353, 2.611, -0.227); force (0.427, 6.352, 0.962)
H17: at (1.365, 1.805, -2.065); force (0.088, -2.406, 1.414)
H18: at (2.416, 1.401, -0.592); force (-1.763, -0.613, -0.670)
H19: at (2.300, -1.700, -2.109); force (0.225, -1.159, -0.795)
H20: at (2.287, -0.212, -3.092); force (-0.450, 0.628, -1.235)
H21: at (3.395, -0.429, -1.727); force (0.075, 0.472, 0.211)

Bond to hydrogen, length, relaxed length, force on H away from its neighbour:
C1–H10 1.010 1.089 3.293
C1–H11 1.035 1.088 2.190
C1–H12 0.902 1.088 10.708
C4–H13 1.013 1.089 3.253
C4–H14 1.151 1.087 -1.235
C6–H15 1.139 1.090 -1.330
C6–H16 0.956 1.090 6.405
C7–H17 1.223 1.095 -2.543
C7–H18 1.188 1.098 -1.976
C9–H19 1.056 1.086 1.090
C9–H20 1.046 1.094 1.432
C9–H21 1.082 1.095 0.248